Bond lengths and angles, calculated (gas phase, atoms numbered as in the SMILES, hydrogens last):

NCCN=C=S

bond   length (Å)
N1-C2  1.448
C2-C3  1.529
C3-N4  1.435
N4=C5  1.190
C5=S6  1.582

angle     value (degrees)
N1-C2-C3  116.0
C2-C3-N4  111.6
C3-N4-C5  144.4
N4-C5-S6  175.8

O=CCN=C=S

bond   length (Å)
O1=C2  1.200
C2-C3  1.513
C3-N4  1.419
N4=C5  1.199
C5=S6  1.571

angle     value (degrees)
O1-C2-C3  124.0
C2-C3-N4  113.7
C3-N4-C5  140.0
N4-C5-S6  172.8